# Calculated conformers (gas phase, atoms numbered as in the SMILES, hydrogens last, ±0.4 kJ/mol)

## CC(C)[C@H]1O[C@H]1[S@@](C)=O

conformer: shape, ΔE (kJ/mol)
- 1: C1-C2-C4-O5 79°; O5-C6-S7-C8 -59°, 0.00
- 2: C1-C2-C4-O5 -171°; O5-C6-S7-C8 163°, 4.26

## CC(C)[C@H]1O[C@@H]1[S@](C)=O

- 1: C1-C2-C4-O5 -162°; O5-C6-S7-C8 57°, 0.00
- 2: C1-C2-C4-O5 73°; O5-C6-S7-C8 57°, 2.56
- 3: C1-C2-C4-O5 76°; O5-C6-S7-C8 -159°, 7.99
- 4: C1-C2-C4-O5 74°; O5-C6-S7-C8 -159°, 11.13

## OCc1cc(O)ccc1Br

- 1: H11-O1-C2-C3 -179°; O1-C2-C3-C4 0°; C4-C5-O6-H15 0°, 0.00
- 2: H11-O1-C2-C3 68°; O1-C2-C3-C4 107°; C4-C5-O6-H15 -179°, 0.59
- 3: H11-O1-C2-C3 77°; O1-C2-C3-C4 9°; C4-C5-O6-H15 1°, 1.08
- 4: H11-O1-C2-C3 -72°; O1-C2-C3-C4 -7°; C4-C5-O6-H15 -178°, 2.25
- 5: H11-O1-C2-C3 -160°; O1-C2-C3-C4 -102°; C4-C5-O6-H15 180°, 9.98

## CC[C@H]1C[C@](C)(OC(F)(F)F)[C@](O)(S)C[C@H]1[C@@H](OC(N)=O)P(C)C

- 1: C1-C2-C3-C4 80°; C4-C5-O7-C8 87°; C5-O7-C8-F9 72°; C5-C12-O13-H36 57°; C5-C12-S14-H37 100°; C2 on C3 equatorial; C6 on C5 equatorial; O7 on C5 axial; O13 on C12 axial; S14 on C12 equatorial; C17 on C16 axial; hydrogen bond O13-H···O21 1.83 Å, 0.00
- 2: C1-C2-C3-C4 58°; C4-C5-O7-C8 81°; C5-O7-C8-F9 -165°; C5-C12-O13-H36 -76°; C5-C12-S14-H37 170°, 3.54
- 3: C1-C2-C3-C4 67°; C4-C5-O7-C8 152°; C5-O7-C8-F9 46°; C5-C12-O13-H36 -73°; C5-C12-S14-H37 -176°, 9.58
- 4: C1-C2-C3-C4 67°; C4-C5-O7-C8 152°; C5-O7-C8-F9 166°; C5-C12-O13-H36 -72°; C5-C12-S14-H37 -174°, 9.94
- 5: C1-C2-C3-C4 -36°; C4-C5-O7-C8 85°; C5-O7-C8-F9 74°; C5-C12-O13-H36 -81°; C5-C12-S14-H37 178°; C2 on C3 equatorial; C6 on C5 equatorial; O7 on C5 axial; O13 on C12 axial; S14 on C12 equatorial; C17 on C16 axial, 10.95